# Computed bond strengths (gas phase, 298.15 K, some bonds left out, machine-learned potential, ±2 kJ/mol)

## NC1C=CCCC1c1ccc([N+](=O)[O-])cc1

{"bond": "C-H", "radicals_formed": "NC1C=CCCC1c1c[c]c([N+](=O)[O-])cc1 + [H]", "bond_dissociation_enthalpy_kj_per_mol": 482.5}
{"bond": "C-H", "radicals_formed": "NC1C=CCCC1c1[c]cc([N+](=O)[O-])cc1 + [H]", "bond_dissociation_enthalpy_kj_per_mol": 471.7}
{"bond": "C-H", "radicals_formed": "NC1[C]=CCCC1c1ccc([N+](=O)[O-])cc1 + [H]", "bond_dissociation_enthalpy_kj_per_mol": 461.4}
{"bond": "C-H", "radicals_formed": "NC1C=[C]CCC1c1ccc([N+](=O)[O-])cc1 + [H]", "bond_dissociation_enthalpy_kj_per_mol": 459.0}
{"bond": "C-C", "radicals_formed": "NC1[CH]CCC=C1 + O=[N+]([O-])c1cc[c]cc1", "bond_dissociation_enthalpy_kj_per_mol": 435.4}
{"bond": "N-H", "radicals_formed": "[NH]C1C=CCCC1c1ccc([N+](=O)[O-])cc1 + [H]", "bond_dissociation_enthalpy_kj_per_mol": 421.3}
{"bond": "C-H", "radicals_formed": "NC1C=CC[CH]C1c1ccc([N+](=O)[O-])cc1 + [H]", "bond_dissociation_enthalpy_kj_per_mol": 413.8}
{"bond": "C-H", "radicals_formed": "NC1C=CCC[C]1c1ccc([N+](=O)[O-])cc1 + [H]", "bond_dissociation_enthalpy_kj_per_mol": 367.6}
{"bond": "C-H", "radicals_formed": "NC1C=C[CH]CC1c1ccc([N+](=O)[O-])cc1 + [H]", "bond_dissociation_enthalpy_kj_per_mol": 355.5}
{"bond": "C-H", "radicals_formed": "N[C]1C=CCCC1c1ccc([N+](=O)[O-])cc1 + [H]", "bond_dissociation_enthalpy_kj_per_mol": 322.7}
{"bond": "C-N", "radicals_formed": "NC1C=CCCC1c1cc[c]cc1 + O=[N+][O-]", "bond_dissociation_enthalpy_kj_per_mol": 310.2}
{"bond": "C-N", "radicals_formed": "[NH2] + O=[N+]([O-])c1ccc(C2[CH]C=CCC2)cc1", "bond_dissociation_enthalpy_kj_per_mol": 298.7}

## NC1CCC=CC1Cl

{"bond": "C-H", "radicals_formed": "NC1CCC=[C]C1Cl + [H]", "bond_dissociation_enthalpy_kj_per_mol": 464.8}
{"bond": "C-H", "radicals_formed": "NC1CC[C]=CC1Cl + [H]", "bond_dissociation_enthalpy_kj_per_mol": 459.8}
{"bond": "N-H", "radicals_formed": "[NH]C1CCC=CC1Cl + [H]", "bond_dissociation_enthalpy_kj_per_mol": 424.5}
{"bond": "C-H", "radicals_formed": "NC1[CH]CC=CC1Cl + [H]", "bond_dissociation_enthalpy_kj_per_mol": 416.4}
{"bond": "C-N", "radicals_formed": "[NH2] + ClC1[CH]CCC=C1", "bond_dissociation_enthalpy_kj_per_mol": 359.6}
{"bond": "C-H", "radicals_formed": "NC1CCC=C[C]1Cl + [H]", "bond_dissociation_enthalpy_kj_per_mol": 352.1}
{"bond": "C-H", "radicals_formed": "NC1C[CH]C=CC1Cl + [H]", "bond_dissociation_enthalpy_kj_per_mol": 350.4}
{"bond": "C-Cl", "radicals_formed": "NC1[CH]C=CCC1 + [Cl]", "bond_dissociation_enthalpy_kj_per_mol": 298.4}

## NCC1C=CCCC1

{"bond": "C-H", "radicals_formed": "NCC1C=[C]CCC1 + [H]", "bond_dissociation_enthalpy_kj_per_mol": 456.5}
{"bond": "C-H", "radicals_formed": "NCC1[C]=CCCC1 + [H]", "bond_dissociation_enthalpy_kj_per_mol": 455.5}
{"bond": "N-H", "radicals_formed": "[NH]CC1C=CCCC1 + [H]", "bond_dissociation_enthalpy_kj_per_mol": 415.5}
{"bond": "C-H", "radicals_formed": "NCC1C=CC[CH]C1 + [H]", "bond_dissociation_enthalpy_kj_per_mol": 413.4}
{"bond": "C-H", "radicals_formed": "NCC1[CH]CCC=C1 + [H]", "bond_dissociation_enthalpy_kj_per_mol": 411.0}
{"bond": "C-H", "radicals_formed": "N[CH]C1C=CCCC1 + [H]", "bond_dissociation_enthalpy_kj_per_mol": 386.6}
{"bond": "C-N", "radicals_formed": "[NH2] + [CH2]C1C=CCCC1", "bond_dissociation_enthalpy_kj_per_mol": 360.4}
{"bond": "C-H", "radicals_formed": "NCC1C=C[CH]CC1 + [H]", "bond_dissociation_enthalpy_kj_per_mol": 351.2}
{"bond": "C-H", "radicals_formed": "NC[C]1C=CCCC1 + [H]", "bond_dissociation_enthalpy_kj_per_mol": 344.0}
{"bond": "C-C", "radicals_formed": "[CH2]N + [CH]1C=CCCC1", "bond_dissociation_enthalpy_kj_per_mol": 276.8}

## NCC1CC=CCC1

{"bond": "C-H", "radicals_formed": "NCC1CC=[C]CC1 + [H]", "bond_dissociation_enthalpy_kj_per_mol": 457.3}
{"bond": "C-H", "radicals_formed": "NCC1C[C]=CCC1 + [H]", "bond_dissociation_enthalpy_kj_per_mol": 456.8}
{"bond": "N-H", "radicals_formed": "[NH]CC1CC=CCC1 + [H]", "bond_dissociation_enthalpy_kj_per_mol": 414.3}
{"bond": "C-H", "radicals_formed": "NCC1[CH]CC=CC1 + [H]", "bond_dissociation_enthalpy_kj_per_mol": 414.2}
{"bond": "C-H", "radicals_formed": "NC[C]1CC=CCC1 + [H]", "bond_dissociation_enthalpy_kj_per_mol": 407.0}
{"bond": "C-H", "radicals_formed": "N[CH]C1CC=CCC1 + [H]", "bond_dissociation_enthalpy_kj_per_mol": 386.0}
{"bond": "C-N", "radicals_formed": "[NH2] + [CH2]C1CC=CCC1", "bond_dissociation_enthalpy_kj_per_mol": 357.5}
{"bond": "C-H", "radicals_formed": "NCC1[CH]C=CCC1 + [H]", "bond_dissociation_enthalpy_kj_per_mol": 352.4}
{"bond": "C-H", "radicals_formed": "NCC1C[CH]C=CC1 + [H]", "bond_dissociation_enthalpy_kj_per_mol": 351.3}
{"bond": "C-C", "radicals_formed": "[CH2]N + [CH]1CC=CCC1", "bond_dissociation_enthalpy_kj_per_mol": 340.2}

## Nc1ccc(C2C=CCCC2CO)cc1

{"bond": "C-H", "radicals_formed": "Nc1[c]cc(C2C=CCCC2CO)cc1 + [H]", "bond_dissociation_enthalpy_kj_per_mol": 472.7}
{"bond": "C-H", "radicals_formed": "Nc1c[c]c(C2C=CCCC2CO)cc1 + [H]", "bond_dissociation_enthalpy_kj_per_mol": 470.8}
{"bond": "C-H", "radicals_formed": "Nc1ccc(C2[C]=CCCC2CO)cc1 + [H]", "bond_dissociation_enthalpy_kj_per_mol": 459.9}
{"bond": "C-H", "radicals_formed": "Nc1ccc(C2C=[C]CCC2CO)cc1 + [H]", "bond_dissociation_enthalpy_kj_per_mol": 457.2}
{"bond": "O-H", "radicals_formed": "Nc1ccc(C2C=CCCC2C[O])cc1 + [H]", "bond_dissociation_enthalpy_kj_per_mol": 436.5}
{"bond": "C-N", "radicals_formed": "[NH2] + OCC1CCC=CC1c1cc[c]cc1", "bond_dissociation_enthalpy_kj_per_mol": 435.1}
{"bond": "C-H", "radicals_formed": "Nc1ccc(C2C=CC[CH]C2CO)cc1 + [H]", "bond_dissociation_enthalpy_kj_per_mol": 412.4}
{"bond": "C-H", "radicals_formed": "Nc1ccc(C2C=CCC[C]2CO)cc1 + [H]", "bond_dissociation_enthalpy_kj_per_mol": 410.2}
{"bond": "C-H", "radicals_formed": "Nc1ccc(C2C=CCCC2[CH]O)cc1 + [H]", "bond_dissociation_enthalpy_kj_per_mol": 399.7}
{"bond": "C-O", "radicals_formed": "[CH2]C1CCC=CC1c1ccc(N)cc1 + [OH]", "bond_dissociation_enthalpy_kj_per_mol": 395.5}
{"bond": "N-H", "radicals_formed": "[NH]c1ccc(C2C=CCCC2CO)cc1 + [H]", "bond_dissociation_enthalpy_kj_per_mol": 376.7}
{"bond": "C-C", "radicals_formed": "Nc1cc[c]cc1 + OCC1[CH]C=CCC1", "bond_dissociation_enthalpy_kj_per_mol": 368.9}
{"bond": "C-C", "radicals_formed": "Nc1ccc(C2[CH]CCC=C2)cc1 + [CH2]O", "bond_dissociation_enthalpy_kj_per_mol": 363.3}
{"bond": "C-H", "radicals_formed": "Nc1ccc(C2C=C[CH]CC2CO)cc1 + [H]", "bond_dissociation_enthalpy_kj_per_mol": 350.5}
{"bond": "C-H", "radicals_formed": "Nc1ccc([C]2C=CCCC2CO)cc1 + [H]", "bond_dissociation_enthalpy_kj_per_mol": 324.3}

## Nc1ccc(C2CCC=CC2[SiH3])cc1

{"bond": "C-H", "radicals_formed": "Nc1[c]cc(C2CCC=CC2[SiH3])cc1 + [H]", "bond_dissociation_enthalpy_kj_per_mol": 472.7}
{"bond": "C-H", "radicals_formed": "Nc1c[c]c(C2CCC=CC2[SiH3])cc1 + [H]", "bond_dissociation_enthalpy_kj_per_mol": 467.7}
{"bond": "C-H", "radicals_formed": "Nc1ccc(C2CC[C]=CC2[SiH3])cc1 + [H]", "bond_dissociation_enthalpy_kj_per_mol": 458.0}
{"bond": "C-H", "radicals_formed": "Nc1ccc(C2CCC=[C]C2[SiH3])cc1 + [H]", "bond_dissociation_enthalpy_kj_per_mol": 453.3}
{"bond": "C-N", "radicals_formed": "[NH2] + [SiH3]C1C=CCCC1c1cc[c]cc1", "bond_dissociation_enthalpy_kj_per_mol": 435.4}
{"bond": "C-C", "radicals_formed": "Nc1cc[c]cc1 + [SiH3]C1[CH]CCC=C1", "bond_dissociation_enthalpy_kj_per_mol": 418.9}
{"bond": "C-H", "radicals_formed": "Nc1ccc(C2[CH]CC=CC2[SiH3])cc1 + [H]", "bond_dissociation_enthalpy_kj_per_mol": 413.0}
{"bond": "Si-H", "radicals_formed": "Nc1ccc(C2CCC=CC2[SiH2])cc1 + [H]", "bond_dissociation_enthalpy_kj_per_mol": 385.5}
{"bond": "N-H", "radicals_formed": "[NH]c1ccc(C2CCC=CC2[SiH3])cc1 + [H]", "bond_dissociation_enthalpy_kj_per_mol": 377.3}
{"bond": "C-H", "radicals_formed": "Nc1ccc([C]2CCC=CC2[SiH3])cc1 + [H]", "bond_dissociation_enthalpy_kj_per_mol": 355.9}
{"bond": "C-H", "radicals_formed": "Nc1ccc(C2C[CH]C=CC2[SiH3])cc1 + [H]", "bond_dissociation_enthalpy_kj_per_mol": 350.2}
{"bond": "C-H", "radicals_formed": "Nc1ccc(C2CCC=C[C]2[SiH3])cc1 + [H]", "bond_dissociation_enthalpy_kj_per_mol": 339.9}
{"bond": "C-Si", "radicals_formed": "Nc1ccc(C2[CH]C=CCC2)cc1 + [SiH3]", "bond_dissociation_enthalpy_kj_per_mol": 288.9}

## O=C(O)C1C=CCCC1C1CO1

{"bond": "C-H", "radicals_formed": "O=C(O)C1[C]=CCCC1C1CO1 + [H]", "bond_dissociation_enthalpy_kj_per_mol": 463.9}
{"bond": "C-H", "radicals_formed": "O=C(O)C1C=[C]CCC1C1CO1 + [H]", "bond_dissociation_enthalpy_kj_per_mol": 458.4}
{"bond": "O-H", "radicals_formed": "[O]C(=O)C1C=CCCC1C1CO1 + [H]", "bond_dissociation_enthalpy_kj_per_mol": 458.2}
{"bond": "C-O", "radicals_formed": "O=[C]C1C=CCCC1C1CO1 + [OH]", "bond_dissociation_enthalpy_kj_per_mol": 454.8}
{"bond": "C-H", "radicals_formed": "O=C(O)C1C=CCCC1C1[CH]O1 + [H]", "bond_dissociation_enthalpy_kj_per_mol": 434.7}
{"bond": "C-H", "radicals_formed": "O=C(O)C1C=CCCC1[C]1CO1 + [H]", "bond_dissociation_enthalpy_kj_per_mol": 428.8}
{"bond": "C-H", "radicals_formed": "O=C(O)C1C=CC[CH]C1C1CO1 + [H]", "bond_dissociation_enthalpy_kj_per_mol": 417.4}
{"bond": "C-C", "radicals_formed": "O=C(O)C1[CH]CCC=C1 + [CH]1CO1", "bond_dissociation_enthalpy_kj_per_mol": 402.5}
{"bond": "C-H", "radicals_formed": "O=C(O)C1C=CCC[C]1C1CO1 + [H]", "bond_dissociation_enthalpy_kj_per_mol": 399.3}
{"bond": "C-H", "radicals_formed": "O=C(O)C1C=C[CH]CC1C1CO1 + [H]", "bond_dissociation_enthalpy_kj_per_mol": 352.8}
{"bond": "C-H", "radicals_formed": "O=C(O)[C]1C=CCCC1C1CO1 + [H]", "bond_dissociation_enthalpy_kj_per_mol": 323.2}
{"bond": "C-C", "radicals_formed": "O=[C]O + [CH]1C=CCCC1C1CO1", "bond_dissociation_enthalpy_kj_per_mol": 317.5}

## O=C(O)C1C=CCCC1c1ccncc1

{"bond": "C-H", "radicals_formed": "O=C(O)C1C=CCCC1c1[c]cncc1 + [H]", "bond_dissociation_enthalpy_kj_per_mol": 475.2}
{"bond": "C-H", "radicals_formed": "O=C(O)C1[C]=CCCC1c1ccncc1 + [H]", "bond_dissociation_enthalpy_kj_per_mol": 463.0}
{"bond": "O-H", "radicals_formed": "[O]C(=O)C1C=CCCC1c1ccncc1 + [H]", "bond_dissociation_enthalpy_kj_per_mol": 460.5}
{"bond": "C-H", "radicals_formed": "O=C(O)C1C=[C]CCC1c1ccncc1 + [H]", "bond_dissociation_enthalpy_kj_per_mol": 458.7}
{"bond": "C-O", "radicals_formed": "O=[C]C1C=CCCC1c1ccncc1 + [OH]", "bond_dissociation_enthalpy_kj_per_mol": 458.6}
{"bond": "C-H", "radicals_formed": "O=C(O)C1C=CCCC1c1c[c]ncc1 + [H]", "bond_dissociation_enthalpy_kj_per_mol": 448.6}
{"bond": "C-C", "radicals_formed": "O=C(O)C1[CH]CCC=C1 + [c]1ccncc1", "bond_dissociation_enthalpy_kj_per_mol": 430.8}
{"bond": "C-H", "radicals_formed": "O=C(O)C1C=CC[CH]C1c1ccncc1 + [H]", "bond_dissociation_enthalpy_kj_per_mol": 414.2}
{"bond": "C-H", "radicals_formed": "O=C(O)C1C=CCC[C]1c1ccncc1 + [H]", "bond_dissociation_enthalpy_kj_per_mol": 374.6}
{"bond": "C-H", "radicals_formed": "O=C(O)C1C=C[CH]CC1c1ccncc1 + [H]", "bond_dissociation_enthalpy_kj_per_mol": 352.9}
{"bond": "C-H", "radicals_formed": "O=C(O)[C]1C=CCCC1c1ccncc1 + [H]", "bond_dissociation_enthalpy_kj_per_mol": 328.0}
{"bond": "C-C", "radicals_formed": "O=[C]O + [CH]1C=CCCC1c1ccncc1", "bond_dissociation_enthalpy_kj_per_mol": 319.1}